Calculated conformers (gas phase, atoms numbered as in the SMILES, hydrogens last, machine-learned potential, ±0.4 kJ/mol)

CC(C)[C@]12CC[C@H]1COC[C@@]2(Br)C[C@H](O)C(N)=O:

conformer: shape, ΔE (kJ/mol)
1: C1-C2-C4-C5 -79°; C10-C11-C13-C14 80°; C11-C13-C14-O15 -69°; C13-C14-O15-H38 -114°; C13-C14-C16-N17 -66°; hydrogen bond O15-H···O18 1.93 Å, 0.0
2: C1-C2-C4-C5 -69°; C10-C11-C13-C14 -51°; C11-C13-C14-O15 -90°; C13-C14-O15-H38 55°; C13-C14-C16-N17 126°, 0.1
3: C1-C2-C4-C5 -11°; C10-C11-C13-C14 -76°; C11-C13-C14-O15 -177°; C13-C14-O15-H38 -93°; C13-C14-C16-N17 -100°; hydrogen bond O15-H···O18 2.11 Å, 1.8
4: C1-C2-C4-C5 45°; C10-C11-C13-C14 -76°; C11-C13-C14-O15 -177°; C13-C14-O15-H38 -96°; C13-C14-C16-N17 -95°; hydrogen bond O15-H···O18 2.06 Å, 6.4

CC(C)[C@]12CCC[C@]1(N(CN)c1cccc(Br)c1)CCOC2:

1: C1-C2-C4-C5 -72°; C7-C8-N9-C10 42°; C8-N9-C10-N11 163°; N9-C10-N11-H38 -54°; C8-N9-C12-C13 -133°; C2 on C4 axial; C5 on C4 equatorial; C7 on C8 equatorial; N9 on C8 axial, 0.0
2: C1-C2-C4-C5 68°; C7-C8-N9-C10 -77°; C8-N9-C10-N11 -171°; N9-C10-N11-H38 -65°; C8-N9-C12-C13 -75°; C2 on C4 axial; C5 on C4 equatorial; C7 on C8 equatorial; N9 on C8 axial, 0.7
3: C1-C2-C4-C5 -80°; C7-C8-N9-C10 -57°; C8-N9-C10-N11 -143°; N9-C10-N11-H38 -65°; C8-N9-C12-C13 104°; C2 on C4 axial; C5 on C4 equatorial; C7 on C8 equatorial; N9 on C8 axial, 7.8
4: C1-C2-C4-C5 70°; C7-C8-N9-C10 -66°; C8-N9-C10-N11 -145°; N9-C10-N11-H38 70°; C8-N9-C12-C13 114°; C2 on C4 axial; C5 on C4 equatorial; C7 on C8 equatorial; N9 on C8 axial, 8.9
5: C1-C2-C4-C5 -80°; C7-C8-N9-C10 144°; C8-N9-C10-N11 -162°; N9-C10-N11-H38 68°; C8-N9-C12-C13 94°; C2 on C4 axial; C5 on C4 equatorial; C7 on C8 equatorial; N9 on C8 axial, 19.2

CC(C)[C@]12CCC[C@H]1CC[C@H](C(C)(C)C)NC2:

1: C1-C2-C4-C5 58°; C10-C11-C12-C13 -71°, 0.0
2: C1-C2-C4-C5 -48°; C10-C11-C12-C13 54°, 3.2
3: C1-C2-C4-C5 161°; C10-C11-C12-C13 -176°, 6.9
4: C1-C2-C4-C5 -172°; C10-C11-C12-C13 176°, 8.3
5: C1-C2-C4-C5 -67°; C10-C11-C12-C13 -69°, 11.9